# Calculated electron affinities of radicals (isolated molecules, 298.15 K, ±0.5 kcal/mol)

radical	anion	electron affinity (kcal/mol)
CN(C)CC[C](Br)C#N	CN(C)CC[C-](Br)C#N	44.0
CN(C)CC[C](Br)C(N)=O	CN(C)CC[C-](Br)C(N)=O	42.9
CN(C)CCC(Br)C([NH])=O	CN(C)CCC(Br)C([NH-])=O	73.7
CN(C)CCC(Br)C[O]	CN(C)CCC(Br)C[O-]	54.5
COC(=O)[CH]CC(Br)C(C)C	COC(=O)[CH-]CC(Br)C(C)C	46.1
COC(=O)[CH]CC(Br)C(F)(F)F	COC(=O)[CH-]CC(Br)C(F)(F)F	50.0
COC(=O)[CH]CC(Br)c1ccc(C)cc1	COC(=O)[CH-]CC(Br)c1ccc(C)cc1	47.3
COC(=O)[CH]CCBr	COC(=O)[CH-]CCBr	47.2